Geometry (computed, gas phase, Å, at the energy minimum)

23
C7H10N2O4
O 2.0871 0.4970 0.5524
C 1.6907 0.8082 -0.8045
H -4.2438 -0.1001 1.8830
C -2.6006 -0.0042 0.5479
H 4.2136 -1.0905 -1.9236
N 3.5545 -0.6709 -1.2943
O 2.4712 0.3855 -2.9910
H -1.1741 -0.7882 1.8131
H -4.3825 -1.1492 0.4786
H 3.6843 -0.7394 -0.3024
C 0.2529 0.3048 -0.9266
H -0.3142 0.8340 -1.6830
C -3.6948 -0.7793 1.2335
C -0.2485 0.5384 0.4908
H -0.5014 1.5987 0.6072
C 0.9940 0.2646 1.3142
O -2.8174 0.8199 -0.3212
C 2.6237 0.1600 -1.8075
N -1.3278 -0.2846 0.9544
H 1.7514 1.8879 -0.9393
H 0.2459 -0.7628 -1.1501
O 1.0522 -0.1194 2.4448
H -3.3165 -1.6104 1.8236
SMILES: CC(=O)N[C@@H]1C[C@H](C(N)=O)OC1=O

21
C7H9NO4
H 3.3068 -1.5756 2.0615
C 2.2624 -1.8759 2.0201
H -0.9764 1.4207 0.8996
H 0.9771 -1.8572 -0.2292
O 0.0947 -1.3617 -2.4053
C -1.1632 0.6014 0.2134
H 2.1719 -2.7963 1.4484
H -1.4309 2.6331 -2.5268
N 0.7627 -1.0281 0.3007
O 1.4138 0.3636 1.9453
C -1.9183 1.0571 -1.0333
O -1.5708 3.3923 -0.6593
O -1.5178 0.1667 -2.0944
H -2.9993 0.9672 -0.9328
C -1.6059 2.4841 -1.4475
C -0.3910 -0.4930 -1.7438
C 0.1034 0.0307 -0.4082
H -1.7102 -0.1886 0.7253
H 1.9252 -2.0497 3.0390
C 1.4622 -0.7412 1.4369
H 0.8034 0.8505 -0.6097
SMILES: CC(=O)N[C@@H]1C[C@@H](C=O)OC1=O

24
C7H12N2O3
C -0.3912 0.4093 -0.7969
N 0.3173 3.3651 -0.9175
C 0.8515 1.0814 -0.2342
H -2.1207 -0.2149 0.3984
O 0.9124 2.2140 1.9323
H 1.5137 2.0597 -2.0113
H -0.1965 -0.3595 -1.5373
N -0.5117 -1.4919 0.7915
H 0.2735 -4.3300 -0.0660
H -1.0494 1.1671 -1.2189
H -1.3095 -4.5980 0.6500
H 2.2937 2.6309 -0.5370
C -0.4602 -3.9209 0.6256
H -0.0141 -3.8539 1.6152
C -0.9251 -2.5888 0.0963
C 1.3375 2.3226 -0.9685
H 0.4922 4.0687 -1.6200
C 0.4260 1.4224 1.1801
O -0.6706 0.6856 1.5225
H -0.1556 -1.6009 1.7251
H 1.6735 0.3660 -0.1482
O -1.6000 -2.4820 -0.9124
C -1.0354 -0.1812 0.4503
H 0.3487 3.8295 -0.0190
SMILES: CC(=O)N[C@@H]1C[C@@H](CN)C(=O)O1